Proton affinities, computed (isolated molecules, 298.15 K, ±0.6 kcal/mol):

CC(=O)OC1CN(C(C)(C)C)CCO1

| ion formed | atom | proton affinity (kcal/mol) |
| --- | --- | --- |
| CC(=[OH+])OC1CN(C(C)(C)C)CCO1 | O | 210.3 |
| CC(=O)OC1CN(C(C)(C)C)CC[OH+]1 | O | 204.7 |

O=CC=CC(O)c1ccc(C(F)(F)F)cc1

| ion formed | atom | proton affinity (kcal/mol) |
| --- | --- | --- |
| OC(C=CC=[OH+])c1ccc(C(F)(F)F)cc1 | O | 203.7 |

c1snnc1CSC12CCNC1NCN2

| ion formed | atom | proton affinity (kcal/mol) |
| --- | --- | --- |
| c1snnc1CSC12CC[NH2+]C1NCN2 | N | 238.7 |
| c1snnc1CSC12CCNC1[NH2+]CN2 | N | 238.4 |
| c1snnc1CSC12CCNC1NC[NH2+]2 | N | 237.2 |
| c1s[nH+]nc1CSC12CCNC1NCN2 | N | 213.3 |
| c1snnc1C[SH+]C12CCNC1NCN2 | S | 208.4 |

CC(c1ccc(Cl)c(C=Cc2nnsn2)c1)S(N)(=O)=O

| ion formed | atom | proton affinity (kcal/mol) |
| --- | --- | --- |
| CC(c1ccc(Cl)c(C=Cc2nsn[nH+]2)c1)S(N)(=O)=O | N | 214.3 |
| CC(c1ccc(Cl)c(C=Cc2nns[nH+]2)c1)S(N)(=O)=O | N | 209.8 |
| CC(c1ccc(Cl)c(C=Cc2nnsn2)c1)S(N)(=O)=[OH+] | O | 200.1 |
| CC(c1ccc(Cl)c(C=Cc2n[nH+]sn2)c1)S(N)(=O)=O | N | 197.2 |